**Reaction enthalpies from bond strengths, calculated (isolated molecules, 298.15 K, bond dissociation enthalpies in kJ/mol, from a machine-learned potential, ±2 kJ/mol)**

C=Cc1ccnc(Oc2ccccc2)n1 + C → C=C(C)c1ccnc(Oc2ccccc2)n1 + [H][H]
Broken: C-H in C=Cc1ccnc(Oc2ccccc2)n1 466, C-H in C 438
Formed: C-C in C=C(C)c1ccnc(Oc2ccccc2)n1 427, H-H in [H][H] 435
ΔH = 904 - 862 = 42 kJ/mol

FC(F)c1cnn[nH]1 + Cl → FC(Cl)c1cnn[nH]1 + F
Broken: C-F in FC(F)c1cnn[nH]1 450, Cl-H in Cl 431
Formed: C-Cl in FC(Cl)c1cnn[nH]1 303, F-H in F 570
ΔH = 881 - 873 = 8 kJ/mol